# Geometry, calculated (isolated molecules, Å, at the energy minimum)

34
C14H20
H -1.723 -0.472 -0.726
H -0.291 0.703 -2.429
H 0.332 0.514 -0.301
H 0.965 -2.676 0.434
C -1.840 1.999 0.356
C -1.133 1.315 2.635
C 0.994 -0.191 1.613
C 3.211 -0.033 0.459
C 0.758 -0.138 2.984
C -1.084 -1.093 -3.319
C -0.934 1.258 1.251
H 2.562 -2.594 -0.322
C -2.349 1.570 -0.808
C 0.142 0.516 0.764
H -2.997 2.254 -1.345
H -2.045 -1.510 -3.621
C -1.264 0.282 -2.692
H 2.620 -1.506 1.889
C -2.147 0.230 -1.444
H 4.066 -0.599 0.089
H -0.632 -1.786 -2.608
H 1.409 -0.679 3.659
H 2.792 0.530 -0.377
H -0.463 0.656 4.560
H -1.953 1.899 3.032
H -2.140 2.981 0.705
H -3.125 -0.166 -1.735
H -1.705 0.968 -3.418
H 3.564 0.682 1.201
H 1.278 -1.511 -0.853
C -0.296 0.616 3.493
C 2.161 -0.971 1.054
H -0.445 -1.050 -4.199
C 1.713 -2.001 0.019

Structure: CCC/C=C\c1cccc(C(C)C)c1

28
C12H13F3
C -0.633 1.582 1.679
C 0.734 0.360 -3.204
H -1.369 -1.055 1.840
H -1.412 2.917 0.288
F 1.354 -2.345 -3.159
C 0.184 0.411 2.125
C -0.227 0.034 -1.009
H -1.295 -0.404 3.458
H 0.755 -2.323 2.229
C 0.635 1.735 -3.029
H -0.450 -2.750 3.441
C -0.833 2.011 0.425
C -0.676 -0.751 2.628
H -1.105 2.154 2.471
C 0.294 -0.481 -2.189
C 0.327 -1.967 -2.391
C 0.114 2.254 -1.852
H -0.588 -0.641 -0.247
C 0.169 -1.938 3.064
H 0.836 0.734 2.942
C -0.305 1.415 -0.814
H 0.966 2.402 -3.813
H 0.835 0.065 1.322
H 0.864 -1.651 3.854
H 1.142 -0.053 -4.114
H 0.041 3.326 -1.723
F 0.430 -2.630 -1.233
F -0.788 -2.410 -2.991

Structure: CCC/C=C\c1cccc(C(F)(F)F)c1

33
C13H19N
H 5.102 -1.375 2.081
C -0.270 -0.162 0.450
H -2.378 -0.030 -3.012
C -2.352 0.934 -0.426
C 1.925 -0.958 1.192
H 3.497 1.264 1.510
C 4.042 -1.586 2.194
H 4.947 0.410 0.950
H 3.741 -1.338 3.219
C -3.062 1.992 -1.209
C 1.285 -2.018 1.851
H -0.567 -2.977 2.303
H -2.286 1.511 -3.855
C -2.975 0.776 -3.438
C -0.882 -1.239 1.098
C -1.024 0.858 -0.292
C 3.866 0.462 0.860
H -0.419 1.622 -0.772
H -1.954 -1.364 1.071
C -3.864 1.414 -2.380
H -3.565 0.366 -4.256
H -4.572 0.676 -1.997
H 3.902 -2.654 2.045
H 1.566 0.807 0.000
H -2.336 2.716 -1.585
C 1.118 -0.035 0.507
H 3.635 0.724 -0.171
H 1.853 -2.744 2.411
H -4.459 2.212 -2.829
H -3.744 2.533 -0.548
H -2.984 0.183 0.040
N 3.310 -0.832 1.198
C -0.098 -2.148 1.791

Structure: CCC/C=C/c1cccc(N(C)C)c1

31
C13H16O2
H -3.468 -4.232 -0.210
C -2.277 -2.736 -1.151
C -2.775 1.877 -0.767
C -1.572 2.100 -0.110
C -1.286 -0.270 0.192
H 1.372 -0.575 0.750
H 4.899 0.698 1.424
H -0.737 -1.115 0.578
C 0.478 1.300 1.024
H -3.355 2.713 -1.132
H 3.031 1.499 -0.868
H 2.764 1.740 2.231
H 2.932 0.044 2.661
C -2.483 -0.474 -0.471
C -3.239 0.581 -0.959
H -1.214 3.110 0.034
O -3.033 -1.747 -0.599
H 3.938 2.627 0.134
H -4.174 0.380 -1.460
C 3.971 0.590 0.860
C -3.065 -4.010 -1.195
H -2.426 -4.816 -1.537
H 0.615 2.310 1.398
C 3.933 1.612 -0.267
O -1.156 -2.587 -1.547
C -0.806 1.031 0.365
H 4.794 1.507 -0.925
H -3.905 -3.889 -1.877
H 3.976 -0.420 0.442
C 1.479 0.424 1.163
C 2.787 0.728 1.820

Structure: CCC/C=C/c1cccc(OC(C)=O)c1